One bond to hydrogen stretched or pressed, calculated positions (Å) and forces (eV/Å, ±0.009). Atoms in the order of the SMILES, hydrogens last

molecule	bond	relaxed length (Å)	length (Å)	force on H, away from its neighbour (eV/Å)	energy above the relaxed shape (eV)
COC[C@@H]1C[C@H]1/C=C\Br	C1–H12	1.092	0.962	6.276	0.360

COC[C@@H]1C[C@H]1/C=C\Br

Positions:
C1 0.299 1.676 -1.629
O2 -0.489 0.718 -2.303
C3 -1.307 -0.035 -1.435
C4 -0.538 -0.919 -0.494
C5 -1.218 -1.451 0.726
C6 -0.154 -0.391 0.872
C7 1.156 -0.751 1.422
C8 2.017 0.059 2.033
Br9 1.692 1.894 2.330
H10 -0.318 2.312 -0.986
H11 0.768 2.291 -2.391
H12 0.982 1.268 -1.089
H13 -1.939 -0.640 -2.084
H14 -1.956 0.632 -0.851
H15 0.185 -1.569 -0.971
H16 -2.240 -1.147 0.908
H17 -0.976 -2.452 1.049
H18 -0.501 0.607 1.101
H19 1.470 -1.784 1.308
H20 2.973 -0.263 2.411

Forces:
C1 -4.175 2.682 -3.293
O2 -0.126 -0.100 -0.089
C3 0.007 0.029 -0.017
C4 0.009 -0.002 -0.020
C5 -0.038 0.024 0.016
C6 0.013 0.014 -0.016
C7 -0.009 0.003 0.000
C8 0.016 -0.009 0.019
Br9 -0.006 0.006 -0.004
H10 -0.074 0.069 -0.061
H11 -0.076 0.059 -0.048
H12 4.423 -2.732 3.516
H13 -0.001 -0.002 0.003
H14 0.004 -0.012 -0.004
H15 -0.004 -0.004 0.004
H16 0.022 -0.006 -0.007
H17 0.012 -0.006 0.007
H18 0.003 -0.009 0.005
H19 0.005 -0.005 -0.004
H20 -0.006 0.001 -0.004